Bonds broken and formed (computed, isolated molecules, 298.15 K, bond dissociation enthalpies in kJ/mol, ±3 kJ/mol):

CC(=O)Nc1cnc(-c2ccccc2)nc1 + OO (hydrogen peroxide) → Oc1ccccc1 (phenol) + CC(=O)Nc1cnc(O)nc1: ΔH -253.6 kJ/mol
  broken: C-C in CC(=O)Nc1cnc(-c2ccccc2)nc1 495.8, O-O in OO (hydrogen peroxide) 209.5
  formed: C-O in Oc1ccccc1 (phenol) 465.9, C-O in CC(=O)Nc1cnc(O)nc1 493.0